Conformers (calculated, gas phase, atoms numbered as in the SMILES, hydrogens last, from a machine-learned potential, ±0.1 kcal/mol)

O=C(Nc1cnc2ncnnc2n1)c1cnnnc1:

conformer: shape | energy above the lowest (kcal/mol)
1: O1-C2-N3-C4 0°; C2-N3-C4-C5 7°; O1-C2-C14-C15 19° | 0.00
2: O1-C2-N3-C4 149°; C2-N3-C4-C5 178°; O1-C2-C14-C15 139° | 4.63
3: O1-C2-N3-C4 165°; C2-N3-C4-C5 -30°; O1-C2-C14-C15 -38° | 5.88
4: O1-C2-N3-C4 5°; C2-N3-C4-C5 -153°; O1-C2-C14-C15 21° | 7.03

COc1c(F)cccc1S:

1: C1-O2-C3-C4 -74°; C8-C9-S10-H17 -170° | 0.00
2: C1-O2-C3-C4 -53°; C8-C9-S10-H17 -175° | 0.38

CC(=O)N(CN)[C@@H](O)Cc1ccsn1:

1: C1-C2-N4-C5 174°; C2-N4-C5-N6 -84°; N4-C5-N6-H20 -164°; C2-N4-C7-O8 73°; N4-C7-O8-H23 45°; hydrogen bond O8-H···N6 2.06 Å | 0.00
2: C1-C2-N4-C5 6°; C2-N4-C5-N6 -83°; N4-C5-N6-H20 171°; C2-N4-C7-O8 -59°; N4-C7-O8-H23 60°; hydrogen bond O8-H···O3 2.06 Å | 0.59
3: C1-C2-N4-C5 3°; C2-N4-C5-N6 97°; N4-C5-N6-H20 -58°; C2-N4-C7-O8 -54°; N4-C7-O8-H23 56°; hydrogen bond O8-H···O3 1.93 Å | 1.02
4: C1-C2-N4-C5 -20°; C2-N4-C5-N6 102°; N4-C5-N6-H20 -61°; C2-N4-C7-O8 86°; N4-C7-O8-H23 -69°; hydrogen bond N6-H···N14 2.21 Å | 1.60
5: C1-C2-N4-C5 1°; C2-N4-C5-N6 110°; N4-C5-N6-H20 -54°; C2-N4-C7-O8 163°; N4-C7-O8-H23 167°; hydrogen bond O8-H···N14 1.98 Å | 1.93

O=C(CS)C[C@@H](O)B(O)O:

1: O1-C2-C3-S4 97°; C2-C3-S4-H13 -63°; O1-C2-C5-C6 -9°; C2-C5-C6-O7 62°; C5-C6-O7-H17 -64°; hydrogen bond O7-H···O1 2.10 Å; hydrogen bond O10-H···O7 2.11 Å | 0.00
2: O1-C2-C3-S4 -117°; C2-C3-S4-H13 62°; O1-C2-C5-C6 -23°; C2-C5-C6-O7 -68°; C5-C6-O7-H17 -73°; hydrogen bond O10-H···O7 2.19 Å | 2.90
3: O1-C2-C3-S4 98°; C2-C3-S4-H13 -62°; O1-C2-C5-C6 -12°; C2-C5-C6-O7 63°; C5-C6-O7-H17 -62°; hydrogen bond O7-H···O1 2.09 Å; hydrogen bond O10-H···O7 2.09 Å | 3.32

C#CC(=C=O)COC(C)=O:

1: C2-C3-C6-O7 83°; C3-C6-O7-C8 75°; C6-O7-C8-C9 -178° | 0.00
2: C2-C3-C6-O7 -74°; C3-C6-O7-C8 177°; C6-O7-C8-C9 -179° | 2.09
3: C2-C3-C6-O7 75°; C3-C6-O7-C8 -100°; C6-O7-C8-C9 177° | 2.55
4: C2-C3-C6-O7 -71°; C3-C6-O7-C8 -140°; C6-O7-C8-C9 -179° | 2.69
5: C2-C3-C6-O7 -77°; C3-C6-O7-C8 96°; C6-O7-C8-C9 7° | 9.29

CC(=O)[C@@H]1C[C@@]1(CN(C)C)NC(=O)c1ncno1:

1: C1-C2-C4-C5 -173°; C5-C6-C7-N8 93°; C6-C7-N8-C9 164°; C5-C6-N11-C12 133°; C6-N11-C12-O13 -11° | 0.00
2: C1-C2-C4-C5 -164°; C5-C6-C7-N8 -166°; C6-C7-N8-C9 -162°; C5-C6-N11-C12 128°; C6-N11-C12-O13 -16° | 0.25
3: C1-C2-C4-C5 -165°; C5-C6-C7-N8 103°; C6-C7-N8-C9 168°; C5-C6-N11-C12 36°; C6-N11-C12-O13 6° | 0.53
4: C1-C2-C4-C5 -172°; C5-C6-C7-N8 93°; C6-C7-N8-C9 163°; C5-C6-N11-C12 133°; C6-N11-C12-O13 -12° | 2.15